Calculated geometry of N#CC[C@H]1CN1c1ccc(F)cc1, C10H9FN2 (isolated molecules, Å, at the energy minimum)

Rotational constants (GHz): 1.699, 0.433, 0.353

22
C10H9FN2
H 1.74 -3.35 1.45
C 0.40 -0.39 0.44
C -0.82 -0.47 1.10
H 2.28 -1.35 0.05
C -0.13 1.14 -1.42
C -1.60 2.93 -0.67
H -0.75 2.84 -2.57
C -0.48 2.60 -1.55
F -0.47 -3.67 2.74
C -1.12 -1.58 1.88
H -2.06 -1.66 2.41
N 0.72 0.78 -0.29
N -2.49 3.14 0.04
H -0.93 0.44 -1.65
H 0.38 3.20 -1.27
C -0.18 -2.60 1.98
C 1.26 0.64 -1.64
C 1.04 -2.54 1.34
H -1.53 0.34 1.02
H 2.04 1.34 -1.90
C 1.33 -1.42 0.56
H 1.36 -0.36 -2.03